A molecule relaxed and distorted, calculated positions (Å). Atoms in the order of the SMILES, hydrogens last

# O=C(O)/C=C\OCC(=O)O

Relaxed:
| atom | x (Å) | y (Å) | z (Å) |
| --- | --- | --- | --- |
| O1 | 0.89 | 0.87 | 1.62 |
| C2 | -0.02 | 0.22 | 2.09 |
| O3 | -0.23 | 0.15 | 3.41 |
| C4 | -0.98 | -0.60 | 1.34 |
| C5 | -1.19 | -0.44 | 0.03 |
| O6 | -0.67 | 0.59 | -0.67 |
| C7 | -0.21 | 0.29 | -1.97 |
| C8 | 1.28 | -0.06 | -2.00 |
| O9 | 1.78 | -0.48 | -3.00 |
| O10 | 1.96 | 0.14 | -0.87 |
| H11 | 0.46 | 0.69 | 3.83 |
| H12 | -1.53 | -1.36 | 1.87 |
| H13 | -1.83 | -1.12 | -0.53 |
| H14 | -0.76 | -0.54 | -2.41 |
| H15 | -0.35 | 1.17 | -2.58 |
| H16 | 1.40 | 0.49 | -0.15 |

3.74 eV higher:
| atom | x (Å) | y (Å) | z (Å) |
| --- | --- | --- | --- |
| O1 | 0.86 | 0.81 | 1.52 |
| C2 | -0.01 | 0.18 | 2.01 |
| O3 | -0.25 | 0.18 | 3.37 |
| C4 | -0.92 | -0.39 | 1.36 |
| C5 | -1.19 | -0.52 | 0.04 |
| O6 | -0.66 | 0.59 | -0.72 |
| C7 | -0.22 | 0.26 | -1.91 |
| C8 | 1.25 | -0.12 | -1.92 |
| O9 | 1.86 | -0.51 | -3.04 |
| O10 | 1.98 | 0.06 | -0.79 |
| H11 | 0.43 | 0.64 | 3.86 |
| H12 | -1.53 | -1.43 | 1.86 |
| H13 | -1.82 | -1.10 | -0.49 |
| H14 | -0.79 | -0.57 | -2.48 |
| H15 | -0.51 | 1.25 | -2.64 |
| H16 | 1.35 | 0.52 | -0.12 |